Bond dissociation enthalpies of C=CCOCC=COC(C)=O (calculated, isolated molecules, 298.15 K, ±2 kJ/mol):

bond  radicals formed             bond dissociation enthalpy (kJ/mol)
C-O   C=CC[O] + [CH2]C=COC(C)=O   291.3
C-O   [CH2]C=C + CC(=O)OC=CC[O]   297.2
C-O   C=CCOCC=C[O] + C[C]=O       313.8
C-H   C=C[CH]OCC=COC(C)=O + [H]   336.8
C-H   C=CCO[CH]C=COC(C)=O + [H]   339.3
C-C   C=CCOCC=CO[C]=O + [CH3]     396.7
C-C   [CH]=C + [CH2]OCC=COC(C)=O  406.3
C-H   [CH2]C(=O)OC=CCOCC=C + [H]  409.1
C-C   [CH2]OCC=C + [CH]=COC(C)=O  417.9
C-O   [CH]=CCOCC=C + CC([O])=O    420.2
C-H   C=[C]COCC=COC(C)=O + [H]    457.8
C-H   [CH]=CCOCC=COC(C)=O + [H]   467.2
C-H   C=CCOC[C]=COC(C)=O + [H]    469.6
C-H   C=CCOCC=[C]OC(C)=O + [H]    473.0